**Interaction energies of CCNC(N)=O and CC=O, O···C, calculated (gas phase, molecules kept rigid in the shapes that they have in contact, zero with the same shapes far apart, ±0.4 kJ/mol)**

distance (Å),energy (kJ/mol)
2.38,-18
2.58,-31
2.78,-34
2.98,-32
3.18,-28
3.48,-23
3.78,-17
4.28,-11
4.78,-8
5.78,-4
6.78,-2
8.78,-1